Vibrations, calculated (isolated molecules, harmonic)

Cc1cc2cccc(CO)c2[nH]1, C10H11NO

Frequencies (harmonic, cm-1): 89, 118, 126, 144, 182, 252, 289, 303, 342, 393, 459, 504, 514, 550, 578, 600, 645, 654, 754, 761, 778, 811, 881, 904, 967, 974, 995, 1016, 1038, 1066, 1066, 1082, 1169, 1187, 1201, 1239, 1274, 1320, 1350, 1369, 1384, 1416, 1424, 1439, 1483, 1491, 1509, 1512, 1535, 1611, 1645, 1663, 3035, 3038, 3086, 3098, 3142, 3171, 3184, 3202, 3248, 3653, 3827
Zero-point energy: 501 kJ/mol
Entropy at 298.15 K (vibrations below 60 cm^-1 counted as 60): 418.3 J/(mol K)
Rotational constants (GHz): 1.303, 0.907, 0.549

C/N=C(\CCC(=O)O)C(C)(C)C, C9H17NO2

Frequencies (harmonic, cm-1): 28, 45, 55, 107, 121, 160, 192, 202, 224, 260, 277, 291, 315, 324, 369, 386, 398, 446, 491, 523, 550, 625, 652, 666, 760, 803, 850, 913, 949, 957, 964, 982, 1030, 1039, 1074, 1079, 1116, 1135, 1160, 1164, 1210, 1244, 1266, 1281, 1310, 1328, 1364, 1398, 1403, 1427, 1428, 1437, 1468, 1482, 1487, 1489, 1493, 1504, 1508, 1514, 1523, 1529, 1710, 1818, 3018, 3028, 3031, 3039, 3063, 3078, 3088, 3101, 3104, 3106, 3108, 3110, 3114, 3116, 3132, 3136, 3771
Zero-point energy: 667 kJ/mol
Entropy at 298.15 K (vibrations below 60 cm^-1 counted as 60): 491.6 J/(mol K)
Rotational constants (GHz): 1.400, 0.505, 0.440

O=C(N[C@@H]1SCO[C@@]2(NO)CCN[C@@H]12)C1CCCCC1, C13H23N3O3S

Frequencies (harmonic, cm-1): 19, 26, 61, 86, 112, 119, 124, 190, 205, 209, 226, 243, 250, 252, 284, 310, 314, 329, 363, 387, 418, 440, 448, 495, 508, 518, 541, 560, 616, 635, 651, 674, 693, 714, 734, 780, 793, 807, 811, 830, 866, 896, 911, 914, 915, 942, 956, 961, 978, 993, 1019, 1029, 1050, 1054, 1073, 1080, 1091, 1096, 1119, 1129, 1137, 1144, 1169, 1186, 1214, 1216, 1235, 1262, 1264, 1273, 1293, 1297, 1300, 1314, 1320, 1327, 1330, 1344, 1351, 1354, 1368, 1372, 1377, 1388, 1388, 1391, 1401, 1418, 1473, 1482, 1484, 1490, 1492, 1495, 1500, 1513, 1516, 1537, 1555, 1707, 2996, 3011, 3018, 3024, 3027, 3031, 3061, 3061, 3062, 3066, 3079, 3080, 3080, 3084, 3103, 3106, 3120, 3144, 3144, 3480, 3484, 3626, 3645
Zero-point energy: 981 kJ/mol
Entropy at 298.15 K (vibrations below 60 cm^-1 counted as 60): 571.0 J/(mol K)
Rotational constants (GHz): 0.626, 0.188, 0.172

O=C(N[C@@H]1SCO[C@@]2(NO)CCN[C@H]12)C1CCCCC1, C13H23N3O3S

Frequencies (harmonic, cm-1): 7, 36, 50, 65, 89, 97, 134, 136, 146, 201, 225, 231, 252, 260, 279, 294, 310, 321, 345, 359, 379, 392, 439, 452, 479, 489, 508, 520, 553, 615, 656, 696, 724, 728, 782, 783, 799, 802, 825, 841, 859, 871, 908, 909, 934, 941, 949, 951, 974, 990, 1008, 1052, 1055, 1057, 1065, 1071, 1075, 1094, 1113, 1127, 1153, 1156, 1175, 1192, 1203, 1220, 1225, 1240, 1246, 1270, 1283, 1291, 1291, 1302, 1306, 1320, 1329, 1338, 1352, 1362, 1372, 1377, 1377, 1388, 1390, 1392, 1398, 1414, 1452, 1474, 1486, 1491, 1493, 1493, 1498, 1506, 1510, 1530, 1537, 1732, 2963, 3010, 3015, 3016, 3019, 3022, 3024, 3047, 3069, 3069, 3076, 3077, 3081, 3093, 3095, 3096, 3098, 3142, 3158, 3481, 3550, 3621, 3836
Zero-point energy: 978 kJ/mol
Entropy at 298.15 K (vibrations below 60 cm^-1 counted as 60): 587.4 J/(mol K)
Rotational constants (GHz): 0.529, 0.196, 0.179

CC(=O)[C@@H]1CCc2cncc(S)c2C[C@@H]1[N+](=O)[O-], C12H14N2O3S

Frequencies (harmonic, cm-1): 31, 43, 59, 103, 115, 133, 167, 186, 193, 210, 232, 249, 273, 291, 349, 357, 361, 408, 428, 460, 465, 498, 526, 547, 573, 597, 618, 632, 660, 758, 771, 792, 831, 868, 876, 908, 925, 929, 949, 965, 976, 989, 1022, 1049, 1056, 1088, 1141, 1170, 1186, 1197, 1228, 1234, 1250, 1264, 1270, 1283, 1309, 1317, 1358, 1368, 1380, 1389, 1396, 1403, 1412, 1441, 1470, 1480, 1485, 1496, 1499, 1505, 1600, 1604, 1618, 1765, 2702, 2999, 3018, 3047, 3048, 3057, 3086, 3102, 3109, 3122, 3138, 3158, 3169, 3182
Zero-point energy: 658 kJ/mol
Entropy at 298.15 K (vibrations below 60 cm^-1 counted as 60): 535.3 J/(mol K)
Rotational constants (GHz): 0.689, 0.297, 0.239

CC(=O)[C@@H]1CCc2cncc(S)c2C[C@H]1[N+](=O)[O-], C12H14N2O3S

Frequencies (harmonic, cm-1): 41, 51, 65, 74, 78, 129, 147, 152, 188, 194, 208, 236, 269, 292, 315, 323, 370, 398, 404, 434, 453, 517, 529, 544, 588, 608, 628, 632, 693, 755, 780, 815, 852, 863, 903, 912, 922, 934, 952, 968, 974, 986, 1018, 1058, 1077, 1099, 1143, 1168, 1172, 1185, 1206, 1217, 1250, 1264, 1274, 1301, 1312, 1322, 1339, 1366, 1376, 1384, 1392, 1407, 1423, 1442, 1474, 1483, 1484, 1494, 1500, 1508, 1601, 1610, 1619, 1776, 2685, 3028, 3035, 3044, 3048, 3058, 3085, 3088, 3112, 3115, 3130, 3160, 3167, 3178
Zero-point energy: 657 kJ/mol
Entropy at 298.15 K (vibrations below 60 cm^-1 counted as 60): 547.9 J/(mol K)
Rotational constants (GHz): 0.610, 0.290, 0.216